**Enthalpies of isomers (computed, gas phase, 298.15 K, ±0.016 eV)**

**C8H14FNO**

isomer	relative enthalpy (eV)
CC(=O)N[C@H]1CCC[C@@H](F)C1	0.000
CC(C)(C)/C=N/C(=O)CCF	1.068
C=C[C@H](COC)N/C=C/CF	2.857

**C11H12O4S**

isomer	relative enthalpy (eV)
C[S@](=O)/C(O)=C\C(=O)COc1ccccc1	0.000
C[S@](=O)/C(O)=C/C(=O)COc1ccccc1	0.006